**Geometry (calculated, gas phase, Å, at the energy minimum)**

28
C10H14NO2P
O -3.0380 -2.9159 0.7651
H -2.9179 1.4542 -0.8483
C 2.1748 2.2465 -2.1671
C -0.8859 -0.9856 0.3082
C 0.3908 0.9717 -0.3235
H -0.7667 2.6312 -1.0847
C -1.4387 -4.5160 1.5439
C -1.8773 -3.1706 1.0163
H -3.0080 -0.8488 0.0387
H -2.2807 -4.9802 2.0457
C 1.9173 3.2527 0.4926
P 2.0259 1.7234 -0.4510
H -1.1435 -5.1470 0.7061
H 2.1856 1.3606 -2.7991
H 0.0734 -2.6208 1.0699
N -0.8437 -2.2894 0.8258
H 1.7717 3.0015 1.5414
H 3.1162 2.7805 -2.2892
C -2.0004 0.9594 -0.5621
C 0.3372 -0.3231 0.1744
H 1.0915 3.8765 0.1531
O 3.0986 0.8125 -0.0028
H 1.2664 -0.8069 0.4541
H -0.5973 -4.4382 2.2299
C -0.7889 1.6215 -0.6956
H 2.8539 3.7983 0.3859
H 1.3491 2.8916 -2.4641
C -2.0652 -0.3396 -0.0634

Structure: CC(=O)Nc1cccc(P(C)(C)=O)c1

30
C11H17OP
H -3.1419 1.7762 -0.4769
H 0.1392 3.0983 0.8360
C 1.2159 -2.2849 -2.6075
H -0.1400 2.6152 2.5090
H 0.4380 -2.9402 0.3659
C -0.9868 -1.7682 1.4515
C -2.3747 2.4728 -0.1407
C -0.6279 2.9621 1.5990
C -1.6867 1.9674 1.1262
H 0.2996 1.2191 -0.6246
O 2.0812 0.2862 -2.1280
C -1.0911 0.5956 0.9128
H 3.9810 -1.9083 -1.3229
H -2.3174 -0.3660 2.3816
H 0.9848 -3.2117 -2.0842
H -1.3457 -2.6060 2.0329
H 0.3229 -1.9275 -3.1165
C 3.1783 -1.7321 -0.6081
C -0.0787 0.3965 -0.0301
P 1.7777 -1.0024 -1.4743
C -1.5341 -0.5015 1.6465
H 2.9085 -2.6703 -0.1250
H -2.8417 3.4412 0.0383
H -2.4416 1.8733 1.9110
H -1.6517 2.5929 -0.9480
H 3.5234 -1.0261 0.1448
H -1.0792 3.9341 1.7976
C 0.4759 -0.8639 -0.2337
H 1.9957 -2.4683 -3.3454
C 0.0173 -1.9535 0.5128

Structure: CC(C)c1cccc(P(C)(C)=O)c1

27
C10H15OP
C 1.9079 -0.2037 1.3098
H 2.6053 -0.3681 2.1191
C 1.4676 -0.0612 -1.0697
C 2.3466 -0.2708 -0.0099
H -3.7158 -0.4717 2.0996
H -3.1203 2.3412 2.1206
H -0.5813 0.3913 -1.5783
H 2.1305 -2.3460 -2.4738
H 0.2437 0.1253 2.6151
P -2.0658 0.6594 0.7949
C -0.3195 0.2891 0.5357
C 1.9252 -0.1895 -2.4961
H -2.6521 -1.6037 1.2463
C -2.6833 -0.6828 1.8252
H 1.4269 0.5659 -3.1046
O -2.8043 0.8355 -0.4713
C 0.5768 0.0745 1.5861
C 1.6270 -1.5778 -3.0602
H -1.6611 2.9468 1.3174
H 2.9962 0.0081 -2.5528
H -2.0847 -0.8045 2.7268
H 0.5573 -1.7823 -3.0295
H -1.5146 1.9440 2.7759
C 0.1312 0.2202 -0.7801
C -2.0878 2.1084 1.8646
H 1.9615 -1.6608 -4.0932
H 3.3868 -0.4867 -0.2177

Structure: CCc1cccc(P(C)(C)=O)c1

25
C8H12BO3P
O 1.6694 -1.4461 -3.9736
C -0.1635 0.0118 0.3855
O -0.0686 2.6897 0.9023
B 1.3786 -0.3989 -3.1541
C 0.3330 0.9915 3.0361
H 0.6615 1.3380 -1.0418
C -0.4818 -1.3110 0.7000
H -2.5229 0.3258 2.2557
H -2.8068 1.4937 0.9478
H 2.0663 -1.1522 -4.7962
H -0.9429 -1.5539 1.6495
H 0.0117 0.0227 3.4164
H -2.4953 2.0722 2.5940
O 1.6828 0.8575 -3.5889
P -0.4901 1.4011 1.4880
H -0.4547 -3.3505 0.0397
H 0.1018 1.7635 3.7687
C -2.2486 1.3039 1.8626
C 0.3849 -2.0267 -1.4288
C 0.7138 -0.7102 -1.7703
C -0.2072 -2.3275 -0.2065
H 1.4439 1.5537 -2.9770
H 1.4077 0.9742 2.8662
C 0.4301 0.2971 -0.8426
H 0.5972 -2.8195 -2.1329

Structure: CP(C)(=O)c1cccc(B(O)O)c1

22
C9H10NOP
H -1.6337 -2.0071 0.8022
H 1.0502 2.3934 -2.7183
H 0.6065 -1.2883 2.3102
C -0.7810 2.1618 0.1202
N -2.2850 3.5966 1.6706
H 1.4530 -0.0036 -2.1618
H -1.5034 -2.4252 -0.9203
C 0.6010 1.9556 -1.8388
C -1.0103 -2.4858 0.0480
H 1.4638 -2.7803 1.8633
C 0.8289 0.6171 -1.5330
H 2.2288 -1.2057 1.5894
H -0.8691 -3.5340 0.3078
C 1.2822 -1.7427 1.5868
H -0.3872 3.7718 -1.2430
O 1.4847 -2.2808 -1.1110
P 0.6042 -1.7021 -0.0792
C -0.5550 0.8210 0.4299
C -1.6130 2.9576 0.9765
C -0.2024 2.7320 -1.0167
H -1.0158 0.4039 1.3158
C 0.2526 0.0447 -0.3986

Structure: CP(C)(=O)c1cccc(C#N)c1

25
C9H12NO2P
C 1.0488 -1.1054 -3.0968
C 0.8136 -1.0381 -1.6167
N 0.3979 -0.1877 -3.8567
H -2.9489 0.2146 1.3938
H -0.2957 2.9708 2.7913
H -2.7815 1.5267 2.5733
C -0.0406 0.0137 0.3879
H 0.4967 -0.2658 -4.8519
O -1.3726 2.3637 0.0363
H 0.3169 -1.0602 2.2240
H 1.5116 -2.9123 1.1233
C -2.2565 0.7194 2.0646
H -0.2376 0.8657 -1.5402
C 1.3089 -2.0876 -0.8453
C 1.1282 -2.0931 0.5322
C 0.1436 0.0129 -0.9935
H 0.5364 1.4149 3.0194
O 1.7965 -1.9346 -3.5821
P -0.9225 1.4260 1.0847
C 0.2076 2.1486 2.2846
C 0.4533 -1.0463 1.1498
H 1.0732 2.5383 1.7523
H -1.8839 0.0086 2.8010
H -0.3288 0.3931 -3.4876
H 1.8354 -2.8859 -1.3477

Structure: CP(C)(=O)c1cccc(C(N)=O)c1